**Calculated bond strengths (isolated molecules, 298.15 K, some bonds left out, machine-learned potential, ±2 kJ/mol)**

**CC(=O)OCOC(=O)CCO**

bond	radicals formed	bond dissociation enthalpy (kJ/mol)
O-H	CC(=O)OCOC(=O)CC[O] + [H]	450.8
C-H	CC(=O)O[CH]OC(=O)CCO + [H]	422.3
C-H	[CH2]C(=O)OCOC(=O)CCO + [H]	414.5
C-O	CC(=O)OC[O] + O=[C]CCO	407.9
C-O	C[C]=O + [O]COC(=O)CCO	403.5
C-H	CC(=O)OCOC(=O)[CH]CO + [H]	402.5
C-C	CC(=O)OCO[C]=O + [CH2]CO	402.4
C-O	[CH2]CC(=O)OCOC(C)=O + [OH]	402.4
C-C	[CH3] + O=[C]OCOC(=O)CCO	399.9
C-H	CC(=O)OCOC(=O)C[CH]O + [H]	399.1
C-O	[CH2]OC(C)=O + [O]C(=O)CCO	383.1
C-O	CC([O])=O + [CH2]OC(=O)CCO	375.1
C-C	[CH2]C(=O)OCOC(C)=O + [CH2]O	356.2

**CC(=O)OCOC(=O)CCl**

bond	radicals formed	bond dissociation enthalpy (kJ/mol)
C-H	CC(=O)O[CH]OC(=O)CCl + [H]	423.4
C-H	[CH2]C(=O)OCOC(=O)CCl + [H]	412.2
C-O	C[C]=O + [O]COC(=O)CCl	403.9
C-C	[CH3] + O=[C]OCOC(=O)CCl	400.2
C-O	CC(=O)OC[O] + O=[C]CCl	396.0
C-H	CC(=O)OCOC(=O)[CH]Cl + [H]	382.5
C-O	[CH2]OC(C)=O + [O]C(=O)CCl	379.0
C-O	CC([O])=O + [CH2]OC(=O)CCl	376.0
C-C	CC(=O)OCO[C]=O + [CH2]Cl	367.0
C-Cl	[CH2]C(=O)OCOC(C)=O + [Cl]	318.1

**CC(=O)OCOC(=O)CF**

bond	radicals formed	bond dissociation enthalpy (kJ/mol)
C-F	[CH2]C(=O)OCOC(C)=O + [F]	435.3
C-H	CC(=O)O[CH]OC(=O)CF + [H]	423.5
C-H	[CH2]C(=O)OCOC(=O)CF + [H]	412.4
C-O	C[C]=O + [O]COC(=O)CF	404.1
C-O	CC(=O)OC[O] + O=[C]CF	400.7
C-C	[CH3] + O=[C]OCOC(=O)CF	399.3
C-H	CC(=O)OCOC(=O)[CH]F + [H]	394.9
C-O	[CH2]OC(C)=O + [O]C(=O)CF	383.7
C-C	CC(=O)OCO[C]=O + [CH2]F	380.4
C-O	CC([O])=O + [CH2]OC(=O)CF	375.9

**CC(=O)OCOC(=O)CO**

bond	radicals formed	bond dissociation enthalpy (kJ/mol)
O-H	CC(=O)OCOC(=O)C[O] + [H]	458.6
C-H	CC(=O)O[CH]OC(=O)CO + [H]	423.2
C-H	[CH2]C(=O)OCOC(=O)CO + [H]	412.4
C-O	CC(=O)OC[O] + O=[C]CO	408.8
C-O	C[C]=O + [O]COC(=O)CO	403.8
C-C	[CH3] + O=[C]OCOC(=O)CO	399.0
C-O	[CH2]OC(C)=O + [O]C(=O)CO	388.6
C-C	CC(=O)OCO[C]=O + [CH2]O	380.1
C-O	[CH2]C(=O)OCOC(C)=O + [OH]	378.8
C-O	CC([O])=O + [CH2]OC(=O)CO	375.9
C-H	CC(=O)OCOC(=O)[CH]O + [H]	356.6

**CC(=O)OCOC(=O)CON=O**

bond	radicals formed	bond dissociation enthalpy (kJ/mol)
C-H	CC(=O)O[CH]OC(=O)CON=O + [H]	423.8
C-H	[CH2]C(=O)OCOC(=O)CON=O + [H]	412.5
C-O	C[C]=O + [O]COC(=O)CON=O	404.2
C-O	CC(=O)OC[O] + O=[C]CON=O	403.3
C-C	[CH3] + O=[C]OCOC(=O)CON=O	401.3
C-O	[CH2]OC(C)=O + [O]C(=O)CON=O	384.1
C-O	CC([O])=O + [CH2]OC(=O)CON=O	376.2
C-C	CC(=O)OCO[C]=O + [CH2]ON=O	369.1
C-O	[CH2]C(=O)OCOC(C)=O + [O]N=O	219.8
N-O	CC(=O)OCOC(=O)C[O] + [N]=O	176.8

**CC(=O)OCOC(=O)CO[N+](=O)[O-]**

bond	radicals formed	bond dissociation enthalpy (kJ/mol)
C-H	CC(=O)O[CH]OC(=O)CO[N+](=O)[O-] + [H]	425.3
C-H	[CH2]C(=O)OCOC(=O)CO[N+](=O)[O-] + [H]	413.1
C-O	CC(=O)OC[O] + O=[C]CO[N+](=O)[O-]	406.7
C-O	C[C]=O + [O]COC(=O)CO[N+](=O)[O-]	406.3
C-C	[CH3] + O=[C]OCOC(=O)CO[N+](=O)[O-]	402.9
C-O	[CH2]OC(C)=O + [O]C(=O)CO[N+](=O)[O-]	389.6
C-C	CC(=O)OCO[C]=O + [CH2]O[N+](=O)[O-]	378.9
C-O	CC([O])=O + [CH2]OC(=O)CO[N+](=O)[O-]	377.7
C-O	[CH2]C(=O)OCOC(C)=O + [O][N+](=O)[O-]	316.3
N-O	CC(=O)OCOC(=O)C[O] + O=[N+][O-]	176.3

**CC(=O)OCOC(=O)CS**

bond	radicals formed	bond dissociation enthalpy (kJ/mol)
C-H	CC(=O)O[CH]OC(=O)CS + [H]	422.6
C-H	[CH2]C(=O)OCOC(=O)CS + [H]	412.3
C-O	C[C]=O + [O]COC(=O)CS	403.5
C-O	CC(=O)OC[O] + O=[C]CS	399.1
C-C	[CH3] + O=[C]OCOC(=O)CS	398.0
C-O	[CH2]OC(C)=O + [O]C(=O)CS	376.3
C-O	CC([O])=O + [CH2]OC(=O)CS	375.0
S-H	CC(=O)OCOC(=O)C[S] + [H]	366.0
C-C	CC(=O)OCO[C]=O + [CH2]S	357.5
C-H	CC(=O)OCOC(=O)[CH]S + [H]	353.8
C-S	[CH2]C(=O)OCOC(C)=O + [SH]	288.0

**CC(=O)OCOC(=O)CS(C)(=O)=O**

bond	radicals formed	bond dissociation enthalpy (kJ/mol)
C-H	[CH2]S(=O)(=O)CC(=O)OCOC(C)=O + [H]	438.2
C-H	CC(=O)O[CH]OC(=O)CS(C)(=O)=O + [H]	432.4
C-H	CC(=O)OCOC(=O)[CH]S(C)(=O)=O + [H]	427.7
C-H	[CH2]C(=O)OCOC(=O)CS(C)(=O)=O + [H]	420.1
C-O	CC(=O)OC[O] + CS(=O)(=O)C[C]=O	418.8
C-O	C[C]=O + CS(=O)(=O)CC(=O)OC[O]	412.8
C-C	[CH3] + CS(=O)(=O)CC(=O)OCO[C]=O	407.6
C-C	CC(=O)OCO[C]=O + [CH2]S(C)(=O)=O	401.4
C-O	[CH2]OC(C)=O + CS(=O)(=O)CC([O])=O	396.8
C-O	CC([O])=O + [CH2]OC(=O)CS(C)(=O)=O	385.4
C-S	CC(=O)OCOC(=O)C[S](=O)=O + [CH3]	313.7
C-S	[CH2]C(=O)OCOC(C)=O + C[S](=O)=O	282.2